**Calculated reaction thermochemistry (isolated molecules, 298.15 K, ±0.6 kcal/mol)**

reaction: type, ΔH (kcal/mol), ΔG (kcal/mol), log10 K
C#CCC(C)COC + ClCl → C#CCC(C)COCCl + Cl: chlorination of a saturated carbon, -32.4, -31.6, 23.2
C#CCC(C)COC + [H][H] → C=CCC(C)COC: hydrogenation of the C#C bond to C=C, -39.2, -30.4, 22.3
C#CCC(C)COC + ClCl → C#CCC(C)(Cl)COC + Cl: chlorination of a saturated carbon, -31.8, -30.9, 22.6
C#CCC(C)COC + C → C#CCC + CCCOC: exchange of groups with methane, 5.2, 2.9, -2.1